Effects of one substituent, calculated (isolated molecules, 298.15 K, ±0.02 eV)

Bond dissociation enthalpy:

substituent: molecule, product, bond dissociation enthalpy (eV)
methoxy: COCOCC(=O)OC, CO[CH]OCC(=O)OC + [H], 4.242
methyl: CCOCC(=O)OC, C[CH]OCC(=O)OC + [H], 4.150
2-furyl: COC(=O)COCc1ccco1, COC(=O)CO[CH]c1ccco1 + [H], 3.700
cyclopropyl: COC(=O)COCC1CC1, COC(=O)CO[CH]C1CC1 + [H], 4.095
mercapto: COC(=O)COCS, COC(=O)CO[CH]S + [H], 4.147
carbamoyl: COC(=O)COCC(N)=O, COC(=O)CO[CH]C(N)=O + [H], 3.941
amino: COC(=O)COCN, COC(=O)CO[CH]N + [H], 4.124
nitro: COC(=O)COC[N+](=O)[O-], COC(=O)CO[CH][N+](=O)[O-] + [H], 4.064
cyano: COC(=O)COCC#N, COC(=O)CO[CH]C#N + [H], 3.825
fluoro: COC(=O)COCF, COC(=O)CO[CH]F + [H], 4.358
4-cyanophenyl: COC(=O)COCc1ccc(C#N)cc1, COC(=O)CO[CH]c1ccc(C#N)cc1 + [H], 3.620
phenyl: COC(=O)COCc1ccccc1, COC(=O)CO[CH]c1ccccc1 + [H], 3.719
benzyl: COC(=O)COCCc1ccccc1, COC(=O)CO[CH]Cc1ccccc1 + [H], 4.173
acetoxy: COC(=O)COCOC(C)=O, COC(=O)CO[CH]OC(C)=O + [H], 4.342
methoxycarbonyl: COC(=O)COCC(=O)OC, COC(=O)[CH]OCC(=O)OC + [H], 3.810
trifluoromethyl: COC(=O)COCC(F)(F)F, COC(=O)CO[CH]C(F)(F)F + [H], 4.236
formyl: COC(=O)COCC=O, COC(=O)CO[CH]C=O + [H], 3.661
tert-butyl: COC(=O)COCC(C)(C)C, COC(=O)CO[CH]C(C)(C)C + [H], 4.185
H: COCC(=O)OC, [CH2]OCC(=O)OC + [H], 4.218
acetamido: COC(=O)COCNC(C)=O, COC(=O)CO[CH]NC(C)=O + [H], 4.180
isopropyl: COC(=O)COCC(C)C, COC(=O)CO[CH]C(C)C + [H], 4.172
dimethylamino: COC(=O)COCN(C)C, COC(=O)CO[CH]N(C)C + [H], 4.124
bromo: COC(=O)COCBr, COC(=O)CO[CH]Br + [H], 4.262
aminomethyl: COC(=O)COCCN, COC(=O)CO[CH]CN + [H], 4.159
ethynyl: C#CCOCC(=O)OC, C#C[CH]OCC(=O)OC + [H], 3.650
ethyl: CCCOCC(=O)OC, CC[CH]OCC(=O)OC + [H], 4.169
vinyl: C=CCOCC(=O)OC, C=C[CH]OCC(=O)OC + [H], 3.551
carboxy: COC(=O)COCC(=O)O, COC(=O)CO[CH]C(=O)O + [H], 3.835
hydroxymethyl: COC(=O)COCCO, COC(=O)CO[CH]CO + [H], 4.214
methylsulfonyl: COC(=O)COCS(C)(=O)=O, COC(=O)CO[CH]S(C)(=O)=O + [H], 4.179
chloro: COC(=O)COCCl, COC(=O)CO[CH]Cl + [H], 4.262
hydroxy: COC(=O)COCO, COC(=O)CO[CH]O + [H], 4.144
acetyl: COC(=O)COCC(C)=O, COC(=O)CO[CH]C(C)=O + [H], 3.664
methylthio: COC(=O)COCSC, COC(=O)CO[CH]SC + [H], 4.074

Deprotonation enthalpy:

substituent: molecule, product, deprotonation enthalpy (eV)
chloro: NC(=O)CC(=O)Nc1cccc(Cl)c1, NC(=O)[CH-]C(=O)Nc1cccc(Cl)c1, 14.732
isopropyl: CC(C)c1cccc(NC(=O)CC(N)=O)c1, CC(C)c1cccc(NC(=O)[CH-]C(N)=O)c1, 14.781
carbamoyl: NC(=O)CC(=O)Nc1cccc(C(N)=O)c1, NC(=O)[CH-]C(=O)Nc1cccc(C(N)=O)c1, 14.662
H: NC(=O)CC(=O)Nc1ccccc1, NC(=O)[CH-]C(=O)Nc1ccccc1, 14.976
nitro: NC(=O)CC(=O)Nc1cccc([N+](=O)[O-])c1, NC(=O)[CH-]C(=O)Nc1cccc([N+](=O)[O-])c1, 14.434
dimethylamino: CN(C)c1cccc(NC(=O)CC(N)=O)c1, CN(C)c1cccc(NC(=O)[CH-]C(N)=O)c1, 14.808
fluoro: NC(=O)CC(=O)Nc1cccc(F)c1, NC(=O)[CH-]C(=O)Nc1cccc(F)c1, 14.651
tert-butyl: CC(C)(C)c1cccc(NC(=O)CC(N)=O)c1, CC(C)(C)c1cccc(NC(=O)[CH-]C(N)=O)c1, 14.764
methyl: Cc1cccc(NC(=O)CC(N)=O)c1, Cc1cccc(NC(=O)[CH-]C(N)=O)c1, 14.776
trifluoromethyl: NC(=O)CC(=O)Nc1cccc(C(F)(F)F)c1, NC(=O)[CH-]C(=O)Nc1cccc(C(F)(F)F)c1, 14.534
ethyl: CCc1cccc(NC(=O)CC(N)=O)c1, CCc1cccc(NC(=O)[CH-]C(N)=O)c1, 14.769
methoxy: COc1cccc(NC(=O)CC(N)=O)c1, COc1cccc(NC(=O)[CH-]C(N)=O)c1, 14.718
amino: NC(=O)CC(=O)Nc1cccc(N)c1, NC(=O)[CH-]C(=O)Nc1cccc(N)c1, 14.792
carboxy: NC(=O)CC(=O)Nc1cccc(C(=O)O)c1, NC(=O)[CH-]C(=O)Nc1cccc(C(=O)O)c1, 14.615
cyclopropyl: NC(=O)CC(=O)Nc1cccc(C2CC2)c1, NC(=O)[CH-]C(=O)Nc1cccc(C2CC2)c1, 14.791
bromo: NC(=O)CC(=O)Nc1cccc(Br)c1, NC(=O)[CH-]C(=O)Nc1cccc(Br)c1, 14.589
acetyl: CC(=O)c1cccc(NC(=O)CC(N)=O)c1, CC(=O)c1cccc(NC(=O)[CH-]C(N)=O)c1, 14.550
hydroxy: NC(=O)CC(=O)Nc1cccc(O)c1, NC(=O)[CH-]C(=O)Nc1cccc(O)c1, 14.747
ethynyl: C#Cc1cccc(NC(=O)CC(N)=O)c1, C#Cc1cccc(NC(=O)[CH-]C(N)=O)c1, 14.656
methylthio: CSc1cccc(NC(=O)CC(N)=O)c1, CSc1cccc(NC(=O)[CH-]C(N)=O)c1, 14.663
vinyl: C=Cc1cccc(NC(=O)CC(N)=O)c1, C=Cc1cccc(NC(=O)[CH-]C(N)=O)c1, 14.716
acetamido: CC(=O)Nc1cccc(NC(=O)CC(N)=O)c1, CC(=O)Nc1cccc(NC(=O)[CH-]C(N)=O)c1, 14.627
formyl: NC(=O)CC(=O)Nc1cccc(C=O)c1, NC(=O)[CH-]C(=O)Nc1cccc(C=O)c1, 14.517
acetoxy: CC(=O)Oc1cccc(NC(=O)CC(N)=O)c1, CC(=O)Oc1cccc(NC(=O)[CH-]C(N)=O)c1, 14.658
methylsulfonyl: CS(=O)(=O)c1cccc(NC(=O)CC(N)=O)c1, CS(=O)(=O)c1cccc(NC(=O)[CH-]C(N)=O)c1, 14.444
methoxycarbonyl: COC(=O)c1cccc(NC(=O)CC(N)=O)c1, COC(=O)c1cccc(NC(=O)[CH-]C(N)=O)c1, 14.628
mercapto: NC(=O)CC(=O)Nc1cccc(S)c1, NC(=O)[CH-]C(=O)Nc1cccc(S)c1, 14.672
aminomethyl: NCc1cccc(NC(=O)CC(N)=O)c1, NCc1cccc(NC(=O)[CH-]C(N)=O)c1, 14.680
hydroxymethyl: NC(=O)CC(=O)Nc1cccc(CO)c1, NC(=O)[CH-]C(=O)Nc1cccc(CO)c1, 14.648
cyano: N#Cc1cccc(NC(=O)CC(N)=O)c1, N#Cc1cccc(NC(=O)[CH-]C(N)=O)c1, 14.441